Geometry, calculated (gas phase, Å, at the energy minimum)

24
C7H12N3OP
C 1.60 2.47 1.19
C 0.42 2.88 -0.62
N -1.27 -0.83 0.19
P 1.12 -0.31 1.54
C -1.59 -2.00 -0.42
H -1.95 -0.86 -2.24
H 1.51 4.42 0.33
H -0.74 -1.82 1.91
C -0.67 -0.81 1.50
O -1.53 -3.08 0.14
H -3.10 -2.17 -1.90
H 2.24 2.66 2.03
H 2.80 -1.09 -0.02
H -1.14 -0.00 -0.38
H 1.63 -2.35 0.36
N 1.23 3.45 0.30
H -1.21 -0.14 2.17
H -1.48 -2.56 -2.47
N 0.25 1.61 -0.40
C -2.05 -1.87 -1.85
H -0.01 3.44 -1.43
H 1.21 -1.08 -0.80
C 0.99 1.32 0.75
C 1.74 -1.30 0.13
SMILES: CC(=O)NC[P@@](C)c1c[nH]cn1

29
C14H11N3O
C 1.29 -1.98 -2.45
H 2.32 -0.25 -1.67
H 3.18 2.56 2.10
C 1.43 -0.86 -1.63
H -4.56 -4.84 -0.43
C -0.74 -1.34 -0.69
H 2.66 4.40 3.70
H 2.08 -2.23 -3.14
C -0.88 -2.46 -1.51
H 0.06 -3.65 -3.04
O 2.62 1.23 -0.03
C -3.04 -3.96 -1.38
C -2.05 -3.27 -1.44
C 0.40 -0.55 -0.74
N 0.43 0.57 0.11
C 1.17 2.49 1.36
C 1.49 1.37 0.41
H -0.91 2.78 0.82
H -1.23 4.60 2.44
H -0.41 0.73 0.64
C -0.27 4.12 2.36
C -0.09 3.08 1.45
C 2.18 2.98 2.17
C 0.16 -2.78 -2.40
N 0.69 4.58 3.16
N -4.19 -4.69 -1.36
C 1.90 4.01 3.05
H -1.54 -1.09 -0.00
H -4.13 -5.55 -1.87
SMILES: NC#Cc1cccc(NC(=O)c2ccncc2)c1